**Calculated bond strengths of CC(=O)C1NCC2NCNCC2S1 (isolated molecules, 298.15 K, from a machine-learned potential, ±0.6 kcal/mol)**

| bond | radicals formed | bond dissociation enthalpy (kcal/mol) |
| --- | --- | --- |
| C-C | methyl radical, [CH3] + O=[C]C1NCC2NCNCC2S1 | 86.2 |
| C-C | acetyl radical, C[C]=O + [CH]1NCC2NCNCC2S1 | 74.1 |
| C-H | [CH2]C(=O)C1NCC2NCNCC2S1 + hydrogen atom, [H] | 98.3 |
| C-H | CC(=O)[C]1NCC2NCNCC2S1 + hydrogen atom, [H] | 74.7 |
| N-H | CC(=O)C1[N]CC2NCNCC2S1 + hydrogen atom, [H] | 96.2 |
| C-H | CC(=O)C1N[CH]C2NCNCC2S1 + hydrogen atom, [H] | 95.0 |
| C-H | CC(=O)C1NC[C]2NCNCC2S1 + hydrogen atom, [H] | 90.1 |
| N-H | CC(=O)C1NCC2[N]CNCC2S1 + hydrogen atom, [H] | 97.9 |
| C-H | CC(=O)C1NCC2N[CH]NCC2S1 + hydrogen atom, [H] | 98.9 |
| N-H | CC(=O)C1NCC2NC[N]CC2S1 + hydrogen atom, [H] | 98.3 |
| C-H | CC(=O)C1NCC2NCN[CH]C2S1 + hydrogen atom, [H] | 96.8 |
| C-H | CC(=O)C1NCC2NCNC[C]2S1 + hydrogen atom, [H] | 95.8 |